**Reaction thermochemistry, computed (gas phase, 298.15 K, ±0.5 to 1 kcal/mol)**

reaction: reaction enthalpy (kcal/mol)
Nc1ccc(C(N)Cc2ccc(F)cc2)cc1 + O[N+](=O)[O-] (nitric acid) ⇌ Nc1ccc(C(N)Cc2ccc(F)cc2[N+](=O)[O-])cc1 + O (water): -28.1
Nc1ccc(C(N)Cc2ccc(F)cc2)cc1 + C (methane) ⇌ CC(N)c1ccc(N)cc1 + Cc1ccc(F)cc1: 4.4
CCCC=Cc1cccc(C=O)c1 + C (methane) ⇌ CC (ethane) + CCC=Cc1cccc(C=O)c1: 2.8
CCCC=Cc1cccc(C=O)c1 + Cl (hydrogen chloride) ⇌ CCCC(Cl)Cc1cccc(C=O)c1: -13.5
O=Cc1cccc(Cl)c1 + CN (methylamine) ⇌ CN=Cc1cccc(Cl)c1 + O (water): -5.8
O=Cc1cccc(Cl)c1 + O[N+](=O)[O-] (nitric acid) ⇌ O=Cc1ccc([N+](=O)[O-])c(Cl)c1 + O (water): -21.9
C#Cc1cc(CN)nc(C(C)=O)n1 + [H][H] (hydrogen) ⇌ C#Cc1cc(CN)nc(C(C)O)n1: -19.1
C#Cc1cc(CN)nc(C(C)=O)n1 + O[N+](=O)[O-] (nitric acid) ⇌ C#Cc1nc(C(C)=O)nc(CN)c1[N+](=O)[O-] + O (water): -20.9
CON1CCN(Cc2ccccc2)CC1 + O[N+](=O)[O-] (nitric acid) ⇌ CON1CCN(Cc2cccc([N+](=O)[O-])c2)CC1 + O (water): -30.9
CON1CCN(Cc2ccccc2)CC1 + C (methane) ⇌ CON1CCN(C)CC1 + Cc1ccccc1 (toluene): 4.3
C#CCCN(C)C=C + C=CC=C (1,3-butadiene) ⇌ C#CCCN(C)C1CC=CCC1: -32.4
C#CCCN(C)C=C + [H][H] (hydrogen) ⇌ C#CCCN(C)CC: -23.7
CC(=O)Nc1cc(S)nc(C(C)C)c1 + ClCl (chlorine) ⇌ CC(C)c1cc(NC(=O)CCl)cc(S)n1 + Cl (hydrogen chloride): -26.6
CC(=O)Nc1cc(S)nc(C(C)C)c1 + O[N+](=O)[O-] (nitric acid) ⇌ CC(=O)Nc1cc(C(C)C)nc(S)c1[N+](=O)[O-] + O (water): -27.4
O=C(O)CC=CCCO ⇌ CC=CCCO + O=C=O (carbon dioxide): -6.7
O=C(O)CC=CCCO + CN (methylamine) ⇌ CNC(=O)CC=CCCO + O (water): -7.1